Reaction enthalpies from bond strengths, computed (gas phase, 298.15 K, bond dissociation enthalpies in kcal/mol, ±0.4 kcal/mol):

NCCCCN + hydrogen chloride (Cl) -> NCCCC(N)Cl + hydrogen ([H][H]); broken C-H in NCCCCN 91.0, Cl-H in hydrogen chloride (Cl) 103.0; formed C-Cl in NCCCC(N)Cl 83.2, H-H in hydrogen ([H][H]) 104.1; ΔH 194.0 - 187.3 = 6.7 kcal/mol

NCCCCc1ccccc1 + chloromethane (CCl) -> methane (C) + NCCCCc1ccccc1Cl; broken H-C in NCCCCc1ccccc1 112.4, C-Cl in chloromethane (CCl) 83.6; formed H-C in methane (C) 104.7, C-Cl in NCCCCc1ccccc1Cl 97.3; ΔH 196.0 - 202.0 = -6.0 kcal/mol

NCCCF + bromine (BrBr) -> FCCBr + NCBr; broken C-C in NCCCF 83.4, Br-Br in bromine (BrBr) 46.0; formed C-Br in FCCBr 70.0, C-Br in NCBr 68.1; ΔH 129.4 - 138.1 = -8.7 kcal/mol

NCCCN + chloromethane (CCl) -> CC(CN)CN + hydrogen chloride (Cl); broken C-H in NCCCN 99.8, C-Cl in chloromethane (CCl) 83.6; formed C-C in CC(CN)CN 89.3, H-Cl in hydrogen chloride (Cl) 103.0; ΔH 183.4 - 192.3 = -8.9 kcal/mol

NCCCO + bromine (BrBr) -> NCCC(O)Br + hydrogen bromide (Br); broken C-H in NCCCO 92.9, Br-Br in bromine (BrBr) 46.0; formed C-Br in NCCC(O)Br 66.8, H-Br in hydrogen bromide (Br) 87.2; ΔH 138.9 - 154.0 = -15.1 kcal/mol

NCCC[N+](=O)[O-] + hydrogen fluoride (F) -> NCCF + nitromethane (C[N+](=O)[O-]); broken C-C in NCCC[N+](=O)[O-] 92.2, F-H in hydrogen fluoride (F) 136.3; formed C-F in NCCF 113.9, C-H in nitromethane (C[N+](=O)[O-]) 101.0; ΔH 228.5 - 214.9 = 13.6 kcal/mol

NCCCc1ccccc1 + hydrogen peroxide (OO) -> NCCCO + phenol (Oc1ccccc1); broken C-C in NCCCc1ccccc1 103.2, O-O in hydrogen peroxide (OO) 50.1; formed C-O in NCCCO 97.0, C-O in phenol (Oc1ccccc1) 111.3; ΔH 153.3 - 208.3 = -55.0 kcal/mol